## Proton affinities of CN(C)CCN=[N+]=[N-] (calculated, gas phase, 298.15 K, machine-learned potential, ±1.9 kJ/mol)

ion formed: atom | proton affinity (kJ/mol)
- C[NH+](C)CCN=[N+]=[N-]: N | 956.9